Geometry, calculated (isolated molecules, Å, at the energy minimum):

COC(=O)/C=C(\O)Cc1ccc(C(F)(F)F)cc1, C12H11F3O3:

Rotational constants (GHz): 0.773, 0.170, 0.151

29
COC(=O)/C=C(\O)Cc1ccc(C(F)(F)F)cc1 C12H11F3O3
H -3.492 0.898 0.873
H 1.841 1.271 2.024
C -2.253 2.221 -0.274
C -1.418 0.709 1.394
H 0.736 0.245 2.907
H 1.108 2.469 -0.003
H 2.976 -3.802 -2.378
C 1.039 0.541 1.901
H 0.364 -0.809 -0.436
H -0.785 3.426 -1.271
F -3.936 3.861 -0.310
C 1.202 -1.225 0.096
O 1.320 -2.845 -1.568
O 2.672 -1.144 1.947
C -2.486 1.242 0.686
H 3.004 -1.931 1.456
O 2.826 -2.954 0.091
C -0.115 1.145 1.156
H 1.366 -4.254 -3.003
F -3.059 3.316 -2.196
H -1.597 -0.057 2.137
C 1.641 -0.670 1.249
C -0.960 2.668 -0.523
C 1.864 -2.401 -0.432
C -3.412 2.836 -0.999
C 1.942 -4.012 -2.118
C 0.101 2.127 0.192
F -4.401 1.958 -1.196
H 1.912 -4.829 -1.403

CO/C(C)=C/C=O, C5H8O2:

Rotational constants (GHz): 4.529, 1.616, 1.209

15
CO/C(C)=C/C=O C5H8O2
C 0.064 -2.156 -0.643
H -0.823 1.755 -1.563
H -0.005 -2.625 0.351
H 0.739 0.085 2.361
C 0.051 -0.703 -0.700
H 0.955 1.777 -1.462
C 0.031 2.048 -0.952
O 0.144 -2.857 -1.633
O -0.035 1.440 0.329
C -0.023 0.095 0.387
H -1.016 0.061 2.256
H 0.108 -0.290 -1.696
H 0.008 3.117 -0.773
C -0.103 -0.336 1.814
H -0.094 -1.413 1.925

CP(C)c1ncncc1O[C@H]1CC[C@H](C(F)F)C1, C12H17F2N2OP:

Rotational constants (GHz): 0.575, 0.236, 0.212

35
CP(C)c1ncncc1O[C@H]1CC[C@H](C(F)F)C1 C12H17F2N2OP
H 1.506 -0.062 1.900
H -0.322 1.828 4.046
F -1.453 0.233 4.391
C -1.702 0.372 -3.475
P 1.640 1.006 -1.393
H 3.182 2.297 -2.701
H 0.946 -2.411 1.781
H -0.207 1.429 1.618
C 2.158 1.961 -2.863
H 0.981 -0.329 3.560
C -0.528 0.603 2.252
C 0.042 0.348 -2.009
F -2.146 1.977 3.272
H -2.125 0.314 0.760
H -2.125 0.768 -4.388
H 3.727 -0.208 -1.416
H -0.382 -2.213 2.933
H 1.520 2.834 -2.978
C 0.661 -0.353 2.519
H 2.401 -1.244 -0.872
C 0.155 -1.741 2.110
N -2.440 -0.507 -2.808
H 2.608 -0.903 -2.606
C 2.691 -0.490 -1.600
C -0.654 -0.595 -1.239
C -1.051 1.210 3.524
C -1.907 -0.991 -1.680
H -2.346 -0.596 2.250
O -0.028 -1.061 -0.129
C -1.602 -0.240 1.536
H 2.102 1.368 -3.775
N -0.494 0.828 -3.134
C -0.835 -1.440 1.002
H -2.507 -1.699 -1.125
H -1.465 -2.290 0.738

CP(C)c1ncncc1O[C@H]1CC[C@@H](C(F)F)C1, C12H17F2N2OP:

Rotational constants (GHz): 0.550, 0.284, 0.216

35
CP(C)c1ncncc1O[C@H]1CC[C@@H](C(F)F)C1 C12H17F2N2OP
C -0.758 0.128 1.891
F -3.667 0.133 -1.510
F -3.459 -1.814 -0.539
C -2.223 1.502 0.594
H -3.917 0.175 1.019
C -1.230 1.569 1.757
H -2.556 -0.704 2.691
O 0.061 -0.242 0.770
H 0.373 -2.411 -0.552
C -2.038 -0.674 1.733
H -1.904 -0.690 -1.088
H -0.229 -0.093 2.818
C 1.005 -2.306 -1.431
H 2.527 0.396 -3.604
H -1.733 1.850 2.685
C -2.893 -0.577 -0.643
C 1.892 0.228 -0.623
H -1.836 -1.700 1.433
H -2.956 2.304 0.620
H 1.565 1.133 2.628
H -1.685 1.586 -0.352
P 0.978 -0.558 -2.007
H 1.953 -1.201 -4.101
N 3.097 0.759 -0.834
C -2.878 0.106 0.698
H -0.420 2.276 1.590
C 3.680 1.381 0.195
H 2.016 -2.636 -1.194
H 4.656 1.807 0.008
H 0.600 -2.934 -2.224
C 1.975 1.003 1.635
H 3.225 -1.048 -2.861
C 2.310 -0.612 -3.257
C 1.280 0.337 0.637
N 3.187 1.528 1.417

CC(=O)OCNc1cccc(C(=O)O)c1, C10H11NO4:

Rotational constants (GHz): 1.000, 0.334, 0.288

26
CC(=O)OCNc1cccc(C(=O)O)c1 C10H11NO4
O 0.287 -3.595 -0.215
C -0.753 -2.992 -0.099
C 2.026 1.791 -1.247
N 1.293 -1.117 0.889
H -0.144 -1.050 2.377
H 1.815 -1.780 0.339
H -2.843 -3.365 -0.289
H 0.589 -2.641 2.049
H -1.827 -4.062 -1.581
O -1.937 2.854 1.203
C 2.104 0.542 -0.652
C 0.998 2.668 -0.921
C 0.233 -1.715 1.608
O -1.074 4.329 -0.240
C 1.146 0.133 0.285
C -1.979 -3.209 -0.930
C 0.044 2.262 0.008
H 2.914 -0.130 -0.906
H -1.841 4.811 0.092
H 2.776 2.083 -1.968
O -0.938 -2.013 0.805
H 0.931 3.643 -1.377
H -2.165 -2.317 -1.525
H -0.678 0.729 1.293
C -1.085 3.141 0.399
C 0.106 1.002 0.603

O[C@H]1C[C@H](O)[C@@H](C(F)F)C1, C6H10F2O2:

Rotational constants (GHz): 1.734, 1.103, 0.815

20
O[C@H]1C[C@H](O)[C@@H](C(F)F)C1 C6H10F2O2
C 0.655 0.707 -0.588
O 1.463 1.868 -0.589
F -2.670 1.106 1.009
H 0.908 2.612 -0.832
C 1.515 -0.522 -0.336
H -2.129 0.270 -0.713
H 0.143 -2.407 -1.506
H 0.152 0.606 -1.553
H 0.994 -2.396 0.680
C -0.321 -0.719 1.175
H -0.149 1.463 1.267
C -0.398 0.685 0.545
C -1.761 1.003 0.005
H 0.181 -0.670 2.140
O -0.373 -1.973 -0.824
H 2.043 -0.861 -1.226
H -1.297 -1.175 1.330
C 0.519 -1.537 0.204
F -1.727 2.222 -0.619
H 2.253 -0.281 0.432